Calculated bonds broken and formed (gas phase, 298.15 K, bond dissociation enthalpies in kJ/mol, ±2 kJ/mol):

COC(=O)c1ccnc(C)n1 + OO (hydrogen peroxide) -> COC(=O)O + Cc1nccc(O)n1; broken C-C in COC(=O)c1ccnc(C)n1 411, O-O in OO (hydrogen peroxide) 210; formed C-O in COC(=O)O 468, C-O in Cc1nccc(O)n1 484; ΔH 621 - 952 = -331 kJ/mol

COC(=O)c1ccnc(C=O)n1 + [H][H] (hydrogen) -> COC(=O)c1ccncn1 + C=O (formaldehyde); broken C-C in COC(=O)c1ccnc(C=O)n1 382, H-H in [H][H] (hydrogen) 435; formed C-H in COC(=O)c1ccncn1 457, C-H in C=O (formaldehyde) 368; ΔH 817 - 825 = -8 kJ/mol

COC(=O)c1ccnc(CN)n1 + Br (hydrogen bromide) -> NBr + COC(=O)c1ccnc(C)n1; broken N-C in COC(=O)c1ccnc(CN)n1 319, Br-H in Br (hydrogen bromide) 365; formed N-Br in NBr 218, C-H in COC(=O)c1ccnc(C)n1 387; ΔH 684 - 605 = 79 kJ/mol

COC(=O)c1ccnc(N)n1 + C (methane) -> CC (ethane) + Nc1nccc(C(=O)O)n1; broken C-O in COC(=O)c1ccnc(N)n1 368, C-H in C (methane) 438; formed C-C in CC (ethane) 377, O-H in Nc1nccc(C(=O)O)n1 471; ΔH 806 - 848 = -42 kJ/mol

COC(=O)c1nccc(-c2ccccc2)n1 + S (hydrogen sulfide) -> Sc1nccc(-c2ccccc2)n1 + COC=O (methyl formate); broken C-C in COC(=O)c1nccc(-c2ccccc2)n1 409, S-H in S (hydrogen sulfide) 380; formed C-S in Sc1nccc(-c2ccccc2)n1 364, C-H in COC=O (methyl formate) 416; ΔH 789 - 780 = 9 kJ/mol